Acidities (calculated, gas phase, 298.15 K, ±0.5 kcal/mol)

**CC(=O)CC(N)O**

ion formed: atom, deprotonation enthalpy (kcal/mol)
- [CH2-]C(=O)CC(N)O: C, 354.4
- CC(=O)[CH-]C(N)O: C, 355.0
- CC(=O)CC(N)[O-]: O, 363.4
- CC(=O)CC([NH-])O: N, 377.6

**C=CC=COCc1ccc(N)cc1**

- C=CC=COCc1ccc([NH-])cc1: N, 359.0

**Nc1ccnc(F)c1**

- [NH-]c1ccnc(F)c1: N, 352.1

**CC(=O)NCNC(=O)Cc1cccs1**

- CC(=O)NC[N-]C(=O)Cc1cccs1: N, 347.0
- CC(=O)[N-]CNC(=O)Cc1cccs1: N, 349.6
- CC(=O)NCNC(=O)[CH-]c1cccs1: C, 350.3
- [CH2-]C(=O)NCNC(=O)Cc1cccs1: C, 366.4

**NNc1ncn[nH]1**

- NNc1ncn[n-]1: N, 342.5
- N[N-]c1ncn[nH]1: N, 354.2
- [NH-]Nc1ncn[nH]1: N, 368.9

**CN(CF)C(=O)CCO**

- CN(CF)C(=O)[CH-]CO: C, 360.8
- CN(CF)C(=O)CC[O-]: O, 363.2